**Calculated conformers (isolated molecules, atoms numbered as in the SMILES, hydrogens last, ±0.4 kJ/mol)**

COC(=O)NC(=O)N[S@@](C)=O:

conformer	shape	energy above the lowest (kJ/mol)
1	C1-O2-C3-O4 -1°; O2-C3-N5-C6 -179°; C3-N5-C6-O7 176°; N5-C6-N8-S9 166°; C6-N8-S9-C10 163°; hydrogen bond N8-H···O4 1.90 Å	0.00
2	C1-O2-C3-O4 0°; O2-C3-N5-C6 -178°; C3-N5-C6-O7 176°; N5-C6-N8-S9 165°; C6-N8-S9-C10 82°; hydrogen bond N8-H···O4 1.95 Å	2.37
3	C1-O2-C3-O4 0°; O2-C3-N5-C6 3°; C3-N5-C6-O7 175°; N5-C6-N8-S9 163°; C6-N8-S9-C10 83°	16.92

CO[C@@H]([C@@](F)(Cl)OCN)[C@]1(O)C[N@@]1C(F)(F)F:

conformer	shape	energy above the lowest (kJ/mol)
1	C1-O2-C3-C4 104°; O2-C3-C4-F5 -63°; C3-C4-O7-C8 174°; C4-O7-C8-N9 177°; O7-C8-N9-H24 62°; hydrogen bond O11-H···O2 2.16 Å	0.00
2	C1-O2-C3-C4 125°; O2-C3-C4-F5 -174°; C3-C4-O7-C8 -66°; C4-O7-C8-N9 -168°; O7-C8-N9-H24 60°; hydrogen bond O11-H···O2 2.17 Å	6.58
3	C1-O2-C3-C4 103°; O2-C3-C4-F5 60°; C3-C4-O7-C8 169°; C4-O7-C8-N9 165°; O7-C8-N9-H24 62°	14.74
4	C1-O2-C3-C4 163°; O2-C3-C4-F5 -175°; C3-C4-O7-C8 -62°; C4-O7-C8-N9 -161°; O7-C8-N9-H24 -62°	16.80
5	C1-O2-C3-C4 76°; O2-C3-C4-F5 -77°; C3-C4-O7-C8 172°; C4-O7-C8-N9 171°; O7-C8-N9-H24 62°	19.76

CO[C@@H]([C@](F)(Cl)OCN)[C@@]1(O)C[N@]1C(F)(F)F:

conformer	shape	energy above the lowest (kJ/mol)
1	C1-O2-C3-C4 139°; O2-C3-C4-F5 55°; C3-C4-O7-C8 -175°; C4-O7-C8-N9 -174°; O7-C8-N9-H24 -64°; hydrogen bond O11-H···O7 1.91 Å	0.00
2	C1-O2-C3-C4 172°; O2-C3-C4-F5 60°; C3-C4-O7-C8 -174°; C4-O7-C8-N9 179°; O7-C8-N9-H24 62°	2.04
3	C1-O2-C3-C4 133°; O2-C3-C4-F5 49°; C3-C4-O7-C8 -176°; C4-O7-C8-N9 175°; O7-C8-N9-H24 -60°; hydrogen bond O11-H···O2 2.29 Å	7.14
4	C1-O2-C3-C4 141°; O2-C3-C4-F5 54°; C3-C4-O7-C8 -177°; C4-O7-C8-N9 173°; O7-C8-N9-H24 110°; hydrogen bond O11-H···O7 1.93 Å	9.33
5	C1-O2-C3-C4 -72°; O2-C3-C4-F5 60°; C3-C4-O7-C8 67°; C4-O7-C8-N9 172°; O7-C8-N9-H24 64°	13.69

CO[C@H]([C@@](F)(Cl)OCN)[C@@]1(O)C[N@@]1C(F)(F)F:

conformer	shape	energy above the lowest (kJ/mol)
1	C1-O2-C3-C4 -112°; O2-C3-C4-F5 -51°; C3-C4-O7-C8 180°; C4-O7-C8-N9 -170°; O7-C8-N9-H24 -62°; hydrogen bond O11-H···O2 2.12 Å	0.00
2	C1-O2-C3-C4 -112°; O2-C3-C4-F5 -63°; C3-C4-O7-C8 165°; C4-O7-C8-N9 -92°; O7-C8-N9-H24 93°; hydrogen bond O11-H···O2 2.05 Å	11.16
3	C1-O2-C3-C4 -96°; O2-C3-C4-F5 58°; C3-C4-O7-C8 60°; C4-O7-C8-N9 164°; O7-C8-N9-H24 -60°	15.29
4	C1-O2-C3-C4 -96°; O2-C3-C4-F5 -178°; C3-C4-O7-C8 169°; C4-O7-C8-N9 -91°; O7-C8-N9-H24 99°; hydrogen bond O11-H···O2 2.06 Å	15.33
5	C1-O2-C3-C4 83°; O2-C3-C4-F5 -57°; C3-C4-O7-C8 176°; C4-O7-C8-N9 174°; O7-C8-N9-H24 -62°	16.23